Distorted molecules, computed positions (Å) and forces (eV/Å, ±0.009). Atoms in the order of the SMILES, hydrogens last

# OC[SiH2]OCF

Energy above the relaxed shape: 4.134 eV

atom,x (Å),y (Å),z (Å),Fx (eV/Å),Fy (eV/Å),Fz (eV/Å)
O1,0.918,1.665,1.128,-2.838,-3.077,-0.792
C2,0.394,1.450,-0.346,0.180,-2.863,3.517
Si3,0.889,-0.390,-0.788,1.211,4.962,-4.541
O4,0.108,-1.220,0.264,22.495,1.467,-2.580
C5,-0.928,-1.450,0.509,-21.652,-3.882,8.401
F6,-1.454,-0.294,1.352,-0.142,0.096,0.124
H7,0.356,0.922,1.593,1.553,2.360,-0.812
H8,-0.699,1.554,-0.361,0.407,0.346,-0.067
H9,0.940,2.189,-0.784,1.003,1.936,-1.897
H10,0.267,-0.549,-2.292,0.751,-0.383,1.890
H11,2.374,-0.482,-0.781,-0.525,-0.541,0.223
H12,-1.225,-2.246,1.252,0.640,0.132,-1.049
H13,-1.550,-1.325,-0.281,-3.084,-0.552,-2.416

# O=[N+]([O-])CC(=S)S

Energy above the relaxed shape: 4.298 eV

atom,x (Å),y (Å),z (Å),Fx (eV/Å),Fy (eV/Å),Fz (eV/Å)
O1,0.143,2.034,-0.074,-2.765,4.309,1.928
N2,0.465,1.001,-0.396,8.549,-4.305,-5.474
O3,2.104,0.833,-0.870,-4.950,0.029,1.579
C4,-0.254,-0.223,-0.846,-4.116,1.723,2.767
C5,-0.246,-1.004,0.481,-0.093,-3.442,-0.327
S6,0.090,-2.677,0.364,-0.444,2.292,0.235
S7,-0.653,-0.389,2.065,0.050,3.170,-2.004
H8,-1.461,0.166,-1.075,3.535,-1.235,0.379
H9,0.242,-0.818,-1.588,0.288,0.445,-0.400
H10,-0.718,1.101,1.602,-0.054,-2.986,1.316

# N#CCCC(=O)C(=O)CCC(=O)O

Energy above the relaxed shape: 0.697 eV

atom,x (Å),y (Å),z (Å),Fx (eV/Å),Fy (eV/Å),Fz (eV/Å)
N1,-1.209,0.477,5.085,0.910,-0.965,5.771
C2,-1.381,0.656,4.002,-1.071,1.173,-7.273
C3,-1.601,0.897,2.521,-1.279,-0.404,1.680
C4,-0.958,-0.145,1.664,2.472,0.018,0.433
C5,-1.140,0.138,0.236,-2.188,2.454,-2.463
O6,-1.802,1.106,-0.244,1.864,-2.553,1.599
C7,-0.543,-0.859,-0.746,0.794,-1.544,0.259
O8,-0.305,-2.004,-0.365,-0.387,1.200,-0.335
C9,-0.234,-0.415,-2.156,1.273,1.846,0.577
C10,1.304,-0.606,-2.466,-2.502,-2.248,0.043
C11,2.116,0.109,-1.515,1.291,1.279,3.719
O12,1.738,0.591,-0.430,0.304,-0.835,-2.330
O13,3.431,0.118,-1.825,-0.542,0.052,-0.344
H14,-1.268,1.885,2.279,0.301,0.488,-0.119
H15,-2.691,0.885,2.330,0.496,0.089,0.258
H16,0.195,-0.106,1.795,-1.707,-0.335,-0.053
H17,-1.281,-1.163,1.884,0.120,0.052,0.016
H18,-0.504,0.670,-2.212,0.163,-0.958,-0.256
H19,-0.796,-0.985,-2.855,-0.547,-0.430,-0.532
H20,1.496,-1.731,-2.359,0.090,1.550,-0.172
H21,1.537,-0.306,-3.466,0.135,0.051,-0.585
H22,3.876,0.587,-1.111,0.010,0.020,0.108

# C=C/C=C(\CCl)C(=O)C1CCC1

Energy above the relaxed shape: 1.218 eV

atom,x (Å),y (Å),z (Å),Fx (eV/Å),Fy (eV/Å),Fz (eV/Å)
C1,0.772,2.658,-2.681,0.983,-2.055,5.111
C2,0.252,1.402,-2.585,0.789,2.358,0.337
C3,0.305,0.672,-1.329,-1.984,-3.117,-3.897
C4,-0.180,-0.605,-1.232,0.783,0.097,1.629
C5,-0.826,-1.415,-2.328,0.622,2.968,-1.398
Cl6,-2.529,-0.864,-2.450,-0.390,-0.170,-0.037
C7,-0.096,-1.336,0.150,1.007,4.685,-3.564
O8,-0.519,-2.413,0.155,-1.771,-5.125,1.064
C9,0.475,-0.606,1.272,-0.764,-0.346,2.546
C10,0.452,-1.386,2.650,-0.121,1.593,-0.601
C11,-0.025,-0.043,3.338,-0.052,-1.465,-2.078
C12,-0.398,0.482,1.937,-2.195,-0.997,0.345
H13,1.301,3.142,-1.782,-0.824,-1.007,-1.239
H14,0.694,3.301,-3.434,-0.439,2.030,-3.452
H15,-0.261,1.078,-3.463,-0.358,-0.733,-0.123
H16,0.760,1.089,-0.534,1.359,1.548,2.503
H17,-0.383,-1.115,-3.324,-0.370,-0.645,1.141
H18,-0.839,-2.456,-2.199,0.159,-1.127,0.425
H19,1.396,-0.167,1.045,1.566,0.341,-0.419
H20,1.369,-1.871,2.988,-0.287,0.012,-0.017
H21,-0.386,-2.047,2.544,-0.141,-0.680,0.319
H22,0.796,0.499,3.639,1.790,1.071,1.165
H23,-0.774,-0.106,4.085,-0.619,0.009,0.599
H24,-1.489,0.338,1.775,0.621,-0.281,-0.184
H25,-0.250,1.500,1.693,0.638,1.039,-0.171